## Bonds broken and formed, calculated (gas phase, 298.15 K, bond dissociation enthalpies in kJ/mol, from a machine-learned potential, ±2 kJ/mol)

NCCC(N)CC=O + C -> CN + CCC(N)CC=O
Broken: N-C in NCCC(N)CC=O 354, C-H in C 438
Formed: N-C in CN 352, C-H in CCC(N)CC=O 422
ΔH = 792 - 774 = 18 kJ/mol

O=CCC(F)CO + OO -> OCO + O=CCC(O)F
Broken: C-C in O=CCC(F)CO 377, O-O in OO 210
Formed: C-O in OCO 413, C-O in O=CCC(O)F 442
ΔH = 587 - 855 = -268 kJ/mol